# Enthalpies of isomers of C13H20 (calculated, gas phase, 298.15 K, machine-learned potential, ±0.6 kcal/mol)

| isomer | relative enthalpy (kcal/mol) |
| --- | --- |
| CCc1cc(C)cc(C(C)(C)C)c1 | 0.0 |
| CC(C)c1cccc(C(C)(C)C)c1 | 1.3 |
| CC(C)c1ccc(C(C)(C)C)cc1 | 1.5 |
| CCCc1cccc(C(C)(C)C)c1 | 2.2 |
| Cc1ccc(C(C)(C)C(C)C)cc1 | 3.3 |
| CC(C)c1ccccc1C(C)(C)C | 7.8 |
| CCc1c(C)cccc1C(C)(C)C | 8.2 |
| C#C[C@H]1CCC[C@H]2CCCC[C@@H]2C1 | 42.4 |